## Calculated conformers (gas phase, atoms numbered as in the SMILES, hydrogens last, machine-learned potential, ±0.4 kJ/mol)

### CCO[C@H]1CC[C@H]2C[C@@H](C(=O)CP(C)C)N[C@@H]2O1

conformer,shape,relative energy (kJ/mol)
1,C1-C2-O3-C4 177°; C2-O3-C4-C5 173°; C8-C9-C10-O11 -12°; C9-C10-C12-P13 -116°; C10-C12-P13-C14 -65°; O3 on C4 axial; C8 on C7 equatorial; N16 on C17 equatorial,0.00
2,C1-C2-O3-C4 -74°; C2-O3-C4-C5 178°; C8-C9-C10-O11 -78°; C9-C10-C12-P13 -85°; C10-C12-P13-C14 -173°; O3 on C4 axial; C8 on C7 equatorial; N16 on C17 equatorial,4.46
3,C1-C2-O3-C4 -82°; C2-O3-C4-C5 173°; C8-C9-C10-O11 -11°; C9-C10-C12-P13 -116°; C10-C12-P13-C14 37°; O3 on C4 axial; C8 on C7 equatorial; N16 on C17 equatorial,5.62
4,C1-C2-O3-C4 -176°; C2-O3-C4-C5 175°; C8-C9-C10-O11 -19°; C9-C10-C12-P13 72°; C10-C12-P13-C14 -91°; O3 on C4 axial; C8 on C7 equatorial; N16 on C17 equatorial,8.72
5,C1-C2-O3-C4 -71°; C2-O3-C4-C5 178°; C8-C9-C10-O11 -103°; C9-C10-C12-P13 -129°; C10-C12-P13-C14 34°; O3 on C4 axial; C8 on C7 equatorial; N16 on C17 equatorial,14.18

### CCO[C@H]1CC[C@@H]2C[C@H](C(=O)CP(C)C)N[C@@H]2O1

conformer,shape,relative energy (kJ/mol)
1,C1-C2-O3-C4 90°; C2-O3-C4-C5 165°; C8-C9-C10-O11 -124°; C9-C10-C12-P13 79°; C10-C12-P13-C14 174°; O3 on C4 axial; C8 on C7 axial; N16 on C17 equatorial,0.00
2,C1-C2-O3-C4 174°; C2-O3-C4-C5 80°; C8-C9-C10-O11 -143°; C9-C10-C12-P13 -97°; C10-C12-P13-C14 -63°; O3 on C4 axial; C8 on C7 axial; N16 on C17 equatorial,4.19
3,C1-C2-O3-C4 -178°; C2-O3-C4-C5 171°; C8-C9-C10-O11 -122°; C9-C10-C12-P13 -104°; C10-C12-P13-C14 -176°,5.85
4,C1-C2-O3-C4 178°; C2-O3-C4-C5 86°; C8-C9-C10-O11 -123°; C9-C10-C12-P13 85°; C10-C12-P13-C14 73°; O3 on C4 axial; C8 on C7 axial; N16 on C17 equatorial,8.76
5,C1-C2-O3-C4 103°; C2-O3-C4-C5 176°; C8-C9-C10-O11 -86°; C9-C10-C12-P13 -65°; C10-C12-P13-C14 -168°; hydrogen bond N16-H···O11 2.23 Å,15.50

### CCO[C@H]1CC[C@H]2C[C@H](C)O[C@@H]21

conformer,shape,relative energy (kJ/mol)
1,C1-C2-O3-C4 -179°; C2-O3-C4-C5 177°,0.00
2,C1-C2-O3-C4 -72°; C2-O3-C4-C5 -179°,4.73
3,C1-C2-O3-C4 93°; C2-O3-C4-C5 173°,5.26
4,C1-C2-O3-C4 -179°; C2-O3-C4-C5 76°,6.06

### CCO[C@H]1CC[C@@H]2C[C@@H](C)O[C@H]21

conformer,shape,relative energy (kJ/mol)
1,C1-C2-O3-C4 174°; C2-O3-C4-C5 166°,0.00
2,C1-C2-O3-C4 -87°; C2-O3-C4-C5 166°,5.20
3,C1-C2-O3-C4 -178°; C2-O3-C4-C5 85°,8.21
4,C1-C2-O3-C4 72°; C2-O3-C4-C5 142°,9.20

### CCO[C@H]1CC[C@H]2C[C@H](Cl)C[C@H]2C1

conformer,shape,relative energy (kJ/mol)
1,C1-C2-O3-C4 177°; C2-O3-C4-C5 77°; O3 on C4 equatorial; C8 on C7 axial; C11 on C12 equatorial,0.00
2,C1-C2-O3-C4 -179°; C2-O3-C4-C5 160°; O3 on C4 equatorial; C8 on C7 axial; C11 on C12 equatorial,0.74
3,C1-C2-O3-C4 84°; C2-O3-C4-C5 85°; O3 on C4 equatorial; C8 on C7 axial; C11 on C12 equatorial,5.13
4,C1-C2-O3-C4 -85°; C2-O3-C4-C5 153°; O3 on C4 equatorial; C8 on C7 axial; C11 on C12 equatorial,5.38
5,C1-C2-O3-C4 -180°; C2-O3-C4-C5 78°,6.44

### CCO[C@H]1CC[C@H]2C[C@H](Cl)C[C@@H]2C1

conformer,shape,relative energy (kJ/mol)
1,C1-C2-O3-C4 -171°; C2-O3-C4-C5 168°; O3 on C4 axial; C8 on C7 equatorial; C11 on C12 equatorial,0.00
2,C1-C2-O3-C4 -179°; C2-O3-C4-C5 159°; O3 on C4 axial; C8 on C7 equatorial; C11 on C12 equatorial,0.29
3,C1-C2-O3-C4 84°; C2-O3-C4-C5 87°; O3 on C4 axial; C8 on C7 equatorial; C11 on C12 equatorial,4.93
4,C1-C2-O3-C4 -85°; C2-O3-C4-C5 151°; O3 on C4 axial; C8 on C7 equatorial; C11 on C12 equatorial,5.06
5,C1-C2-O3-C4 -176°; C2-O3-C4-C5 169°,24.11